# Tautomeric equilibria, calculated (gas phase, 298.15 K, ±2 kJ/mol)

tautomer A: tautomer B | ΔH (A to B) (kJ/mol) | ΔG (A to B) (kJ/mol)
CC(=O)NCNS(=O)(=O)CC(=O)O: CC(O)=NCNS(=O)(=O)CC(=O)O | 68 | 68
CC(=O)NCNS(=O)(=O)CC(=O)O: C=C(O)NCNS(=O)(=O)CC(=O)O | 116 | 118
CC(=O)NCNS(=O)(=O)CC(=O)O: C=C(O)NCNS(=O)(=O)C=C(O)O | 177 | 178
CC(=O)NCNS(=O)(=O)CC(=O)O: CC(=O)NCNS(=O)(=O)C=C(O)O | 66 | 66
CCC=CC=CN: CCC=CCC=N | 13 | 12
O=CC(C=CC(=O)O)C(F)(F)F: O=CC(=CCC(=O)O)C(F)(F)F | -6 | -7
O=CC(C=CC(=O)O)C(F)(F)F: O=CC(=CC=C(O)O)C(F)(F)F | 57 | 58
O=CC(C=CC(=O)O)C(F)(F)F: O=C(O)C=CC(=CO)C(F)(F)F | 2 | 4